Bonds broken and formed (calculated, gas phase, 298.15 K, bond dissociation enthalpies in kJ/mol, ±2 kJ/mol)

CC(=O)OC(N)C(=O)OCCl + hydrogen, [H][H] → CC(=O)OC(N)C=O + OCCl: ΔH 16.5 kJ/mol
  broken: C-O in CC(=O)OC(N)C(=O)OCCl 402.6, H-H in hydrogen, [H][H] 435.4
  formed: C-H in CC(=O)OC(N)C=O 381.5, O-H in OCCl 440.0

CC(=O)OC(N)C(=O)OCN(C)C + bromine, BrBr → CN(C)COC(=O)C(N)Br + CC(=O)OBr: ΔH 91.1 kJ/mol
  broken: C-O in CC(=O)OC(N)C(=O)OCN(C)C 304.5, Br-Br in bromine, BrBr 192.5
  formed: C-Br in CN(C)COC(=O)C(N)Br 228.1, O-Br in CC(=O)OBr 177.8

CC(=O)OC(N)C(=O)OCS + methane, C → methyl acetate, COC(C)=O + NCC(=O)OCS: ΔH 34.6 kJ/mol
  broken: O-C in CC(=O)OC(N)C(=O)OCS 297.1, C-H in methane, C 438.0
  formed: O-C in methyl acetate, COC(C)=O 364.8, C-H in NCC(=O)OCS 335.7